Tautomers, computed (gas phase, 298.15 K, ±0.5 kcal/mol):

tautomer A                 tautomer B                 ΔH (A to B) (kcal/mol)  ΔG (A to B) (kcal/mol)  B at equilibrium (%)
CCC(=O)N(C)CS              CC=C(O)N(C)CS              23.5                    23.2                    <1
CCC(=O)N(C)Cc1ccc(C#N)cc1  CC=C(O)N(C)Cc1ccc(C#N)cc1  23.8                    24.5                    <1
CCC(=O)N(C)Cc1ccccc1       CC=C(O)N(C)Cc1ccccc1       23.8                    24.4                    <1
CCCC(=O)N(C)CC#N           CCC=C(O)N(C)CC#N           23.1                    23.5                    <1
CCCC(=O)N(C)CC(C)(C)C      CCC=C(O)N(C)CC(C)(C)C      24.7                    24.9                    <1
CCCC(=O)N(C)CC(C)=O        CCC=C(O)N(C)CC(C)=O        24.0                    24.7                    <1
CCCC(=O)N(C)CC(C)=O        CCC=C(O)N(C)C=C(C)O        31.8                    32.0                    <1
CCCC(=O)N(C)CC(C)=O        C=C(O)CN(C)C(=O)CCC        8.6                     9.7                     <1
CCCC(=O)N(C)CC(C)=O        CCCC(=O)N(C)C=C(C)O        6.6                     7.6                     <1
CCCC(=O)N(C)CC(F)(F)F      CCC=C(O)N(C)CC(F)(F)F      23.7                    23.7                    <1
CCCC(=O)N(C)CC(N)=O        CCCC(=O)N(C)CC(=N)O        11.5                    11.7                    <1
CCCC(=O)N(C)CC(N)=O        CCC=C(O)N(C)CC(=N)O        37.4                    37.7                    <1
CCCC(=O)N(C)CC(N)=O        CCCC(=O)N(C)C=C(N)O        21.2                    21.3                    <1
CCCC(=O)N(C)CC(N)=O        CCC=C(O)N(C)CC(N)=O        25.0                    24.8                    <1